Calculated electron affinities of radicals (gas phase, 298.15 K, machine-learned potential, ±2 kJ/mol)

radical,anion,electron affinity (kJ/mol)
CC[C](CC(F)(F)F)C(=O)NCc1ccccc1,CC[C-](CC(F)(F)F)C(=O)NCc1ccccc1,189
CCC(CC(F)(F)F)C(=O)[N]Cc1ccccc1,CCC(CC(F)(F)F)C(=O)[N-]Cc1ccccc1,312
CC[C](CC)C(=O)NCN(C)C,CC[C-](CC)C(=O)NCN(C)C,131
CCC(CC)C(=O)[N]CN(C)C,CCC(CC)C(=O)[N-]CN(C)C,275
CC[C](CN)C(=O)NCOC(C)=O,CC[C-](CN)C(=O)NCOC(C)=O,156
CCC(CN)C(=O)[N]COC(C)=O,CCC(CN)C(=O)[N-]COC(C)=O,325
[CH2]C(=O)OCNC(=O)C(CC)CN,[CH2-]C(=O)OCNC(=O)C(CC)CN,215
CCC(C[S])C(=O)NCC(C)(C)C,CCC(C[S-])C(=O)NCC(C)(C)C,265
CCC(CS)C(=O)[N]CC(C)(C)C,CCC(CS)C(=O)[N-]CC(C)(C)C,298
CC[C](CSC)C(=O)NCN,CC[C-](CSC)C(=O)NCN,164
CCC(CSC)C(=O)[N]CN,CCC(CSC)C(=O)[N-]CN,290
CCC(CSC)C(=O)NC[NH],CCC(CSC)C(=O)NC[NH-],149
CC[C](S)C(=O)NCS,CC[C-](S)C(=O)NCS,199
CCC([S])C(=O)NCS,CCC([S-])C(=O)NCS,273
CCC(S)C(=O)[N]CS,CCC(S)C(=O)[N-]CS,320
CCC(S)C(=O)NC[S],CCC(S)C(=O)NC[S-],258
CC[C](SC)C(=O)NCCl,CC[C-](SC)C(=O)NCCl,203
CCC(SC)C(=O)[N]CCl,CCC(SC)C(=O)[N-]CCl,331
CCC[C](C(=O)NCC=O)C1CC1,CCC[C-](C(=O)NCC=O)C1CC1,168
CCCC(C(=O)[N]CC=O)C1CC1,CCCC(C(=O)[N-]CC=O)C1CC1,311
CCCC(C(=O)N[CH]C=O)C1CC1,CCCC(C(=O)N[CH-]C=O)C1CC1,186